Deprotonation enthalpies (calculated, isolated molecules, 298.15 K, ±0.5 kcal/mol)

CC(=O)NC1CCCC(CO)O1:

ion formed: atom; deprotonation enthalpy (kcal/mol)
CC(=O)[N-]C1CCCC(CO)O1: N; 351.6
[CH2-]C(=O)NC1CCCC(CO)O1: C; 369.7
CC(=O)NC1CCCC(C[O-])O1: O; 370.5

CC(=O)ON1CCN(c2ccccc2)CC1:

[CH2-]C(=O)ON1CCN(c2ccccc2)CC1: C; 367.4

O=P(O)(O)c1ccc(Cl)o1:

O=P([O-])(O)c1ccc(Cl)o1: O; 322.1

CC(CBr)CS(C)(=O)=O:

CC([CH-]S(C)(=O)=O)CBr: C; 357.8
[CH2-]S(=O)(=O)CC(C)CBr: C; 361.1